Tautomers, calculated (isolated molecules, 298.15 K, ±0.4 kcal/mol)

tautomer A	tautomer B	ΔH (A to B) (kcal/mol)	ΔG (A to B) (kcal/mol)
O=C=CC=C[N+](=O)[O-]	[O-][N+](O)=C=CC#CO	72.8	70.7
O=C=CC=C[N+](=O)[O-]	O=C=CC=C=[N+]([O-])O	41.2	39.8
O=C=CC=C[N+](=O)[O-]	O=[N+]([O-])C=CC#CO	32.4	31.3